Calculated proton affinity by substituent (gas phase, 298.15 K, machine-learned potential, ±0.018 eV)

substituent	molecule	product	proton affinity (eV)
H	COCCC=S	COCCC=[SH+]	8.823
chloro	COCCC(=S)Cl	COCCC(=[SH+])Cl	8.666
amino	COCCC(N)=S	COCCC(N)=[SH+]	9.443
silyl	COCCC([SiH3])=S	COCCC([SiH3])=[SH+]	8.886
propargyl	C#CCC(=S)CCOC	C#CCC(=[SH+])CCOC	8.817
phenoxy	COCCC(=S)Oc1ccccc1	COCCC(=[SH+])Oc1ccccc1	9.182
nitro	COCCC(=S)[N+](=O)[O-]	COCCC(=[SH+])[N+](=O)[O-]	7.989
dimethylamino	COCCC(=S)N(C)C	COCCC(=[SH+])N(C)C	9.799